# Tautomeric equilibria, computed (isolated molecules, 298.15 K, ±0.5 kcal/mol)

tautomer A,tautomer B,ΔH (A to B) (kcal/mol),ΔG (A to B) (kcal/mol)
C=C([SiH3])COCC=N,C=C([SiH3])COC=CN,-0.3,-0.4
CCCN(C)C(=O)C=[N+]([O-])O,CCCN(C)C(=O)C[N+](=O)[O-],-10.3,-10.4
CCCN(C)C(O)=C[N+](=O)[O-],CCCN(C)C(=O)C[N+](=O)[O-],-5.2,-6.0
CCCN(C)C(O)=C=[N+]([O-])O,CCCN(C)C(=O)C[N+](=O)[O-],-50.6,-49.6